## Conformers, computed (isolated molecules, atoms numbered as in the SMILES, hydrogens last, machine-learned potential, ±0.1 kcal/mol)

### CC(=O)O[C@H](N)C[Si](C)(C)C

| conformer | shape | relative energy (kcal/mol) |
| --- | --- | --- |
| 1 | C1-C2-O4-C5 -179°; C2-O4-C5-N6 -71°; O4-C5-N6-H16 61°; O4-C5-C7-Si8 -55°; C5-C7-Si8-C9 -38° | 0.00 |
| 2 | C1-C2-O4-C5 -179°; C2-O4-C5-N6 -156°; O4-C5-N6-H16 57°; O4-C5-C7-Si8 -176°; C5-C7-Si8-C9 159° | 0.75 |
| 3 | C1-C2-O4-C5 -178°; C2-O4-C5-N6 -70°; O4-C5-N6-H16 -60°; O4-C5-C7-Si8 49°; C5-C7-Si8-C9 161° | 0.92 |
| 4 | C1-C2-O4-C5 -180°; C2-O4-C5-N6 59°; O4-C5-N6-H16 56°; O4-C5-C7-Si8 -172°; C5-C7-Si8-C9 -82°; hydrogen bond N6-H···O3 2.28 Å | 1.63 |
| 5 | C1-C2-O4-C5 178°; C2-O4-C5-N6 -158°; O4-C5-N6-H16 59°; O4-C5-C7-Si8 50°; C5-C7-Si8-C9 51° | 1.90 |

### C=CCCOCc1ccc(F)cc1

| conformer | shape | relative energy (kcal/mol) |
| --- | --- | --- |
| 1 | C1-C2-C3-C4 116°; C2-C3-C4-O5 63°; C3-C4-O5-C6 -176°; C4-O5-C6-C7 70°; O5-C6-C7-C8 -134° | 0.00 |
| 2 | C1-C2-C3-C4 -121°; C2-C3-C4-O5 -62°; C3-C4-O5-C6 -179°; C4-O5-C6-C7 70°; O5-C6-C7-C8 48° | 0.11 |
| 3 | C1-C2-C3-C4 -119°; C2-C3-C4-O5 -177°; C3-C4-O5-C6 178°; C4-O5-C6-C7 -70°; O5-C6-C7-C8 132° | 0.20 |
| 4 | C1-C2-C3-C4 114°; C2-C3-C4-O5 175°; C3-C4-O5-C6 177°; C4-O5-C6-C7 -70°; O5-C6-C7-C8 -47° | 0.25 |
| 5 | C1-C2-C3-C4 -121°; C2-C3-C4-O5 -65°; C3-C4-O5-C6 177°; C4-O5-C6-C7 175°; O5-C6-C7-C8 120° | 0.69 |

### CN(CC(N)=O)c1cccc(OCC2CC2)c1C(N)=O

| conformer | shape | relative energy (kcal/mol) |
| --- | --- | --- |
| 1 | C1-N2-C3-C4 -72°; N2-C3-C4-N5 -32°; C3-C4-N5-H26 -169°; C1-N2-C7-C8 -11°; C10-C11-O12-C13 5°; hydrogen bond N5-H···O20 2.03 Å | 0.00 |
| 2 | C1-N2-C3-C4 -72°; N2-C3-C4-N5 -31°; C3-C4-N5-H26 -169°; C1-N2-C7-C8 -12°; C10-C11-O12-C13 69°; hydrogen bond N5-H···O20 2.04 Å | 1.69 |
| 3 | C1-N2-C3-C4 -156°; N2-C3-C4-N5 28°; C3-C4-N5-H26 -8°; C1-N2-C7-C8 -111°; C10-C11-O12-C13 -87°; hydrogen bond N5-H···O20 2.12 Å | 1.86 |
| 4 | C1-N2-C3-C4 -155°; N2-C3-C4-N5 27°; C3-C4-N5-H26 180°; C1-N2-C7-C8 -112°; C10-C11-O12-C13 -93°; hydrogen bond N5-H···O20 2.11 Å | 2.69 |

### COc1ccc([C@H]2CCC=C[C@H]2S(C)(=O)=O)cc1

| conformer | shape | relative energy (kcal/mol) |
| --- | --- | --- |
| 1 | C1-O2-C3-C4 2°; C5-C6-C7-C8 -26°; C11-C12-S13-C14 -157° | 0.00 |
| 2 | C1-O2-C3-C4 2°; C5-C6-C7-C8 155°; C11-C12-S13-C14 -156° | 0.23 |
| 3 | C1-O2-C3-C4 180°; C5-C6-C7-C8 -61°; C11-C12-S13-C14 59° | 1.41 |
| 4 | C1-O2-C3-C4 0°; C5-C6-C7-C8 -61°; C11-C12-S13-C14 59° | 1.63 |
| 5 | C1-O2-C3-C4 -1°; C5-C6-C7-C8 -33°; C11-C12-S13-C14 -41° | 3.01 |

### O/N=C(/Cl)COc1ccccc1

| conformer | shape | relative energy (kcal/mol) |
| --- | --- | --- |
| 1 | H13-O1-N2-C3 -179°; N2-C3-C5-O6 138°; C3-C5-O6-C7 -68°; C5-O6-C7-C8 -7° | 0.00 |
| 2 | H13-O1-N2-C3 180°; N2-C3-C5-O6 180°; C3-C5-O6-C7 -180°; C5-O6-C7-C8 0° | 1.48 |

### c1cc(C[SiH2][C@H]2CO2)ccn1

| conformer | shape | relative energy (kcal/mol) |
| --- | --- | --- |
| 1 | C2-C3-C4-Si5 -91°; C3-C4-Si5-C6 -56°; C4-Si5-C6-C7 -126° | 0.00 |
| 2 | C2-C3-C4-Si5 83°; C3-C4-Si5-C6 -57°; C4-Si5-C6-C7 -123° | 0.00 |
| 3 | C2-C3-C4-Si5 75°; C3-C4-Si5-C6 64°; C4-Si5-C6-C7 -52° | 0.80 |
| 4 | C2-C3-C4-Si5 -82°; C3-C4-Si5-C6 -56°; C4-Si5-C6-C7 93° | 0.93 |
| 5 | C2-C3-C4-Si5 -89°; C3-C4-Si5-C6 -179°; C4-Si5-C6-C7 -133° | 1.06 |